## Tautomers, computed (gas phase, 298.15 K, ±1.7 kJ/mol)

| tautomer A | tautomer B | ΔH (A to B) (kJ/mol) | ΔG (A to B) (kJ/mol) |
| --- | --- | --- | --- |
| C=C(C)CC(C#N)=NO | C=C(C)CC(C#N)N=O | 75 | 73 |